Enthalpies of homolysis (computed, gas phase, 298.15 K, some bonds left out, from a machine-learned potential, ±2 kJ/mol)

**C#Cc1ccnc(C(C)C)n1**

bond  radicals formed                               enthalpy of homolysis (kJ/mol)
C-H   [C]#Cc1ccnc(C(C)C)n1 + hydrogen atom ([H])    559.6
C-C   [C]#C + CC(C)c1n[c]ccn1                       550.5
C-H   C#Cc1[c]cnc(C(C)C)n1 + hydrogen atom ([H])    482.1
C-H   C#Cc1c[c]nc(C(C)C)n1 + hydrogen atom ([H])    445.4
C-H   C#Cc1ccnc(C([CH2])C)n1 + hydrogen atom ([H])  428.6
C-C   C#Cc1ccn[c]n1 + isopropyl radical (C[CH]C)    422.0
C-H   C#Cc1ccnc([C](C)C)n1 + hydrogen atom ([H])    358.8
C-C   C#Cc1ccnc([CH]C)n1 + methyl radical ([CH3])   326.0

**O=CC(Cl)NC(=O)c1ccccc1**

bond  radicals formed                                 enthalpy of homolysis (kJ/mol)
C-H   O=CC(Cl)NC(=O)c1c[c]ccc1 + hydrogen atom ([H])  472.9
C-H   O=CC(Cl)NC(=O)c1cc[c]cc1 + hydrogen atom ([H])  472.9
C-H   O=CC(Cl)NC(=O)c1[c]cccc1 + hydrogen atom ([H])  464.7
N-H   O=CC(Cl)[N]C(=O)c1ccccc1 + hydrogen atom ([H])  457.4
C-C   O=[C]NC(Cl)C=O + phenyl radical ([c]1ccccc1)    432.2
C-N   [NH]C(Cl)C=O + O=[C]c1ccccc1                    412.0
C-H   O=[C]C(Cl)NC(=O)c1ccccc1 + hydrogen atom ([H])  392.0
C-N   O=C[CH]Cl + [NH]C(=O)c1ccccc1                   357.3
C-H   O=C[C](Cl)NC(=O)c1ccccc1 + hydrogen atom ([H])  352.8
C-C   formyl radical ([CH]=O) + O=C(N[CH]Cl)c1ccccc1  324.8
C-Cl  O=C[CH]NC(=O)c1ccccc1 + chlorine atom ([Cl])    262.5

**O=C(Cc1ccccc1)OO[N+](=O)[O-]**

bond  radicals formed                                         enthalpy of homolysis (kJ/mol)
C-H   O=C(Cc1[c]cccc1)OO[N+](=O)[O-] + hydrogen atom ([H])    473.2
C-H   O=C(Cc1cc[c]cc1)OO[N+](=O)[O-] + hydrogen atom ([H])    473.2
C-H   O=C(Cc1c[c]ccc1)OO[N+](=O)[O-] + hydrogen atom ([H])    472.7
C-C   [CH2]C(=O)OO[N+](=O)[O-] + phenyl radical ([c]1ccccc1)  413.4
C-H   O=C([CH]c1ccccc1)OO[N+](=O)[O-] + hydrogen atom ([H])   351.4
O-O   [O]C(=O)Cc1ccccc1 + [O][N+](=O)[O-]                     126.9
N-O   [O]OC(=O)Cc1ccccc1 + O=[N+][O-]                         120.9

**NC1NCCO1**

bond  radicals formed                     enthalpy of homolysis (kJ/mol)
N-H   [NH]C1NCCO1 + hydrogen atom ([H])   432.1
N-H   NC1[N]CCO1 + hydrogen atom ([H])    399.1
C-H   NC1NC[CH]O1 + hydrogen atom ([H])   394.6
C-H   NC1N[CH]CO1 + hydrogen atom ([H])   388.3
C-H   N[C]1NCCO1 + hydrogen atom ([H])    387.4
C-N   amino radical ([NH2]) + [CH]1NCCO1  368.5

**O=C(C=CC(O)c1ccc(Cl)cc1)B(O)O**

bond  radicals formed                                          enthalpy of homolysis (kJ/mol)
B-O   O=C([B]O)C=CC(O)c1ccc(Cl)cc1 + hydroxyl radical ([OH])   636.6
C-H   O=C(C=CC(O)c1c[c]c(Cl)cc1)B(O)O + hydrogen atom ([H])    479.4
C-H   O=C(C=CC(O)c1[c]cc(Cl)cc1)B(O)O + hydrogen atom ([H])    471.1
O-H   [O]B(O)C(=O)C=CC(O)c1ccc(Cl)cc1 + hydrogen atom ([H])    452.5
C-H   O=C(C=[C]C(O)c1ccc(Cl)cc1)B(O)O + hydrogen atom ([H])    451.2
O-H   [O]C(C=CC(=O)B(O)O)c1ccc(Cl)cc1 + hydrogen atom ([H])    447.6
C-H   O=C([C]=CC(O)c1ccc(Cl)cc1)B(O)O + hydrogen atom ([H])    443.8
C-Cl  O=C(C=CC(O)c1cc[c]cc1)B(O)O + chlorine atom ([Cl])       406.5
C-C   O=[C]B(O)O + [CH]=CC(O)c1ccc(Cl)cc1                      389.2
C-B   O=[C]C=CC(O)c1ccc(Cl)cc1 + O[B]O                         387.1
C-C   [CH]=CC(=O)B(O)O + O[CH]c1ccc(Cl)cc1                     357.1
C-C   O=C(C=C[CH]O)B(O)O + Clc1cc[c]cc1                        330.2
C-O   O=C(C=C[CH]c1ccc(Cl)cc1)B(O)O + hydroxyl radical ([OH])  289.0
C-H   O=C(C=C[C](O)c1ccc(Cl)cc1)B(O)O + hydrogen atom ([H])    252.2

**C=CCCOCS(C)=O**

bond  radicals formed                           enthalpy of homolysis (kJ/mol)
C-H   [CH]=CCCOCS(C)=O + hydrogen atom ([H])    465.2
C-H   C=[C]CCOCS(C)=O + hydrogen atom ([H])     454.4
C-H   [CH2]S(=O)COCCC=C + hydrogen atom ([H])   426.9
C-C   vinyl radical ([CH]=C) + [CH2]COCS(C)=O   426.3
C-H   C=CC[CH]OCS(C)=O + hydrogen atom ([H])    401.5
C-H   C=CCCO[CH]S(C)=O + hydrogen atom ([H])    397.9
C-H   C=C[CH]COCS(C)=O + hydrogen atom ([H])    368.2
C-O   C=CCC[O] + [CH2]S(C)=O                    355.5
C-C   allyl radical ([CH2]C=C) + [CH2]OCS(C)=O  310.1
C-S   C=CCCOC[S]=O + methyl radical ([CH3])     234.2
C-S   [CH2]OCCC=C + C[S]=O                      210.2